Relaxed molecules: calculated positions (Å); atoms in the order of the SMILES, hydrogens last

{"atoms": ["C", "C", "O", "N", "C", "C", "C", "C", "O", "H", "H", "H", "H", "H", "H", "H", "H", "H", "H", "H"],
 "positions": [[2.281, 1.68, 0.419], [0.927, 1.156, 0.835], [0.181, 1.817, 1.544], [0.582, -0.091, 0.403], [1.303, -0.807, -0.634], [-0.751, -0.568, 0.727], [-1.764, -0.162, -0.302], [-2.891, -1.028, -0.632], [-1.764, -0.938, -1.51], [2.343, 1.789, -0.663], [2.413, 2.649, 0.886], [3.081, 1.013, 0.735], [0.957, -0.541, -1.634], [2.368, -0.612, -0.56], [1.142, -1.875, -0.498], [-0.72, -1.657, 0.789], [-1.028, -0.154, 1.694], [-1.865, 0.905, -0.463], [-3.805, -0.595, -1.014], [-2.991, -1.979, -0.121]]}

Bonds of each atom but hydrogen, with their lengths:
C1: C2 1.510, H10 1.089, H11 1.084, H12 1.088
C2: C1 1.510, O3 1.223, N4 1.364
O3: C2 1.223
N4: C2 1.364, C5 1.452, C6 1.452
C5: N4 1.452, H13 1.091, H14 1.085, H15 1.089
C6: N4 1.452, C7 1.500, H16 1.091, H17 1.088
C7: C6 1.500, C8 1.459, O9 1.436, H18 1.084
C8: C7 1.459, O9 1.431, H19 1.081, H20 1.084
O9: C7 1.436, C8 1.431

Double bond: C2=O3

SMILES: CC(=O)N(C)C[C@@H]1CO1

{"atoms": ["S", "C", "C", "C", "N", "C", "Cl", "H", "H", "H", "H", "H", "H"],
 "positions": [[-0.519, -2.959, 0.569], [-0.962, -1.572, -0.4], [-0.422, -0.347, -0.275], [0.596, -0.032, 0.716], [1.242, 1.064, 0.872], [0.995, 2.134, -0.062], [-0.585, 2.938, 0.232], [-1.411, -3.79, 0.026], [-1.72, -1.752, -1.149], [-0.785, 0.432, -0.929], [0.844, -0.822, 1.423], [1.741, 2.906, 0.076], [0.986, 1.8, -1.099]]}

Bonds of each atom but hydrogen, with their lengths:
S1: C2 1.749, H8 1.335
C2: S1 1.749, C3 1.345, H9 1.081
C3: C2 1.345, C4 1.455, H10 1.080
C4: C3 1.455, N5 1.282, H11 1.089
N5: C4 1.282, C6 1.442
C6: N5 1.442, Cl7 1.797, H12 1.082, H13 1.089
Cl7: C6 1.797

Double bonds: C2=C3, C4=N5

C2=C3 Z: S1 and C4 on the same side
C4=N5 Z: C3 and C6 on the same side

SMILES: S/C=C\C=N/CCl

{"atoms": ["N", "C", "C", "C", "C", "O", "C", "C", "B", "O", "O", "H", "H", "H", "H", "H", "H", "H", "H"],
 "positions": [[-0.889, -2.972, -1.648], [-0.325, -2.866, -0.644], [0.42, -2.692, 0.604], [1.326, -1.453, 0.558], [0.489, -0.19, 0.499], [-0.006, 0.223, 1.538], [0.298, 0.429, -0.83], [-0.296, 1.608, -1.099], [-0.957, 2.7, -0.166], [-1.171, 2.59, 1.16], [-1.335, 3.832, -0.826], [1.019, -3.586, 0.771], [-0.286, -2.601, 1.428], [1.904, -1.419, 1.48], [2.005, -1.518, -0.29], [0.696, -0.157, -1.651], [-0.315, 1.867, -2.153], [-0.843, 1.739, 1.494], [-1.736, 4.465, -0.226]]}

Bonds of each atom but hydrogen, with their lengths:
N1: C2 1.156
C2: N1 1.156, C3 1.464
C3: C2 1.464, C4 1.536, H12 1.089, H13 1.089
C4: C3 1.536, C5 1.516, H14 1.089, H15 1.088
C5: C4 1.516, O6 1.223, C7 1.478
O6: C5 1.223
C7: C5 1.478, C8 1.347, H16 1.084
C8: C7 1.347, B9 1.581, H17 1.086
B9: C8 1.581, O10 1.348, O11 1.364
O10: B9 1.348, H18 0.971
O11: B9 1.364, H19 0.960

Double bonds: C5=O6, C7=C8
Triple bond: N1#C2

C7=C8 Z: C5 and B9 on the same side

SMILES: N#CCCC(=O)/C=C\B(O)O

{"atoms": ["C", "C", "Br", "C", "S", "C", "O", "H", "H", "H", "H", "H", "H", "H"],
 "positions": [[2.171, 0.087, -0.348], [1.215, 0.197, 0.79], [2.034, 0.041, 2.496], [-0.103, 0.382, 0.746], [-0.979, 0.612, -0.783], [-2.109, -0.763, -0.535], [-1.784, 1.844, -0.63], [2.962, 0.827, -0.239], [1.661, 0.24, -1.296], [2.638, -0.898, -0.349], [-0.71, 0.481, 1.638], [-2.653, -0.599, 0.393], [-2.796, -0.758, -1.378], [-1.546, -1.694, -0.505]]}

Bonds of each atom but hydrogen, with their lengths:
C1: C2 1.490, H8 1.089, H9 1.087, H10 1.090
C2: C1 1.490, Br3 1.899, C4 1.332
Br3: C2 1.899
C4: C2 1.332, S5 1.777, H11 1.083
S5: C4 1.777, C6 1.797, O7 1.480
C6: S5 1.797, H12 1.088, H13 1.087, H14 1.088
O7: S5 1.480

Double bonds: C2=C4, S5=O7

C2=C4 E: Br3 and S5 on opposite sides

SMILES: C/C(Br)=C\[S@@](C)=O